Calculated positions (pm) and forces (nN, ±0.014), distorted molecules. Atoms in the order of the SMILES, hydrogens last

**O=C(F)C(=O)OC(F)(F)F**

Energy above the relaxed shape: 132 zJ

Positions:
O1 14.5 24.5 267.1
C2 -50.9 -46.5 196.3
F3 -135.9 -135.0 232.1
C4 -38.5 -47.9 36.5
O5 -111.9 -123.3 -23.6
O6 50.4 54.2 -5.0
C7 57.1 61.8 -139.0
F8 -41.2 99.5 -207.6
F9 151.4 153.1 -153.6
F10 115.3 -56.1 -191.4

Forces:
O1 -1.774 -1.528 -0.840
C2 4.470 3.223 -2.452
F3 -1.530 -1.334 1.194
C4 -2.687 -0.738 2.825
O5 3.306 2.950 -0.050
O6 -4.945 -4.340 1.636
C7 8.993 -1.505 -1.575
F8 -4.134 -0.459 -0.985
F9 1.108 1.178 -0.993
F10 -2.808 2.554 1.239

**C=C/C=C\C(=O)OCc1cccs1**

Energy above the relaxed shape: 526 zJ

Positions:
C1 -163.8 398.1 -202.0
C2 -150.8 270.6 -133.8
C3 -186.8 158.3 -185.3
C4 -167.1 35.8 -130.7
C5 -108.4 5.0 -7.5
O6 -81.6 85.7 70.6
O7 -112.8 -125.8 -1.3
C8 -47.0 -164.6 131.5
C9 95.2 -166.0 134.1
C10 180.5 -284.2 136.0
C11 308.4 -242.4 129.6
C12 337.7 -103.3 144.3
S13 181.8 -23.3 151.5
H14 -148.9 485.9 -143.7
H15 -209.4 400.4 -301.8
H16 -99.2 281.7 -44.1
H17 -228.1 166.5 -301.1
H18 -193.3 -55.8 -203.2
H19 -92.8 -266.4 155.0
H20 -83.8 -105.0 201.2
H21 143.0 -379.5 115.1
H22 401.5 -306.6 136.2
H23 432.6 -68.1 153.8

Forces:
C1 -1.068 -6.333 1.753
C2 2.157 16.731 -0.336
C3 -3.551 -9.193 -9.182
C4 -3.116 -2.486 -9.366
C5 -4.242 -2.599 -5.727
O6 3.531 4.546 7.478
O7 3.763 -3.327 5.485
C8 -3.444 -7.103 -4.408
C9 3.977 -4.219 0.247
C10 -4.630 5.800 -1.707
C11 8.708 1.622 1.991
C12 -7.769 -5.064 -0.822
S13 3.026 0.707 -0.183
H14 0.651 1.008 -0.120
H15 0.367 0.316 0.820
H16 0.653 -0.544 2.598
H17 1.310 -0.819 5.020
H18 0.857 3.358 3.126
H19 1.423 1.837 -1.010
H20 -2.867 4.749 4.499
H21 -0.701 -2.000 0.112
H22 -2.349 0.640 -0.617
H23 3.317 2.373 0.349

**O=CCC(=O)C(F)F**

Energy above the relaxed shape: 815 zJ

Positions:
O1 -162.0 76.2 -89.6
C2 -55.4 30.3 -154.5
C3 53.1 -1.1 -93.9
C4 45.9 43.6 52.3
O5 135.0 113.9 90.8
C6 -16.5 -31.7 137.1
F7 -60.6 -145.5 112.1
F8 31.9 -53.2 277.8
H9 -66.0 -7.9 -260.5
H10 148.1 66.8 -125.8
H11 91.1 -98.8 -88.6
H12 -136.5 6.4 147.2

Forces:
O1 7.421 -2.463 -5.035
C2 -20.698 2.702 -5.864
C3 15.101 3.320 8.582
C4 11.089 3.689 -8.701
O5 1.198 3.601 1.226
C6 -15.612 -1.369 18.885
F7 0.179 -11.139 -4.990
F8 -0.059 2.424 -5.084
H9 -0.517 1.706 1.108
H10 -3.277 -2.409 0.150
H11 0.190 -2.562 -1.091
H12 4.984 2.502 0.812

**C=Cc1ccc([Si](C)(C)C)s1**

Energy above the relaxed shape: 757 zJ

Positions:
C1 51.9 -382.9 274.7
C2 14.9 -269.7 297.7
C3 -7.6 -129.2 211.3
C4 -34.8 -13.7 269.9
C5 -38.6 76.9 130.8
C6 -16.7 23.0 15.4
Si7 -2.1 103.8 -136.5
C8 -125.2 13.1 -258.2
C9 -51.9 290.5 -126.9
C10 178.2 98.9 -214.9
S11 20.0 -138.2 37.9
H12 77.3 -395.6 156.5
H13 58.2 -472.1 323.8
H14 -11.1 -234.3 399.4
H15 -54.4 13.1 357.7
H16 -78.2 176.2 165.9
H17 -92.5 -85.5 -277.7
H18 -224.3 25.4 -221.9
H19 -112.7 63.2 -359.1
H20 18.5 336.7 -62.9
H21 -147.6 284.6 -84.8
H22 -34.6 333.8 -227.9
H23 238.7 149.1 -150.1
H24 176.4 136.4 -306.6
H25 209.2 -8.2 -211.7

Forces:
C1 4.918 -9.679 -13.028
C2 -5.905 18.709 4.658
C3 2.755 -9.550 2.128
C4 2.387 -0.239 -19.871
C5 -3.605 4.864 13.385
C6 0.915 -1.636 0.879
Si7 0.383 3.180 -8.013
C8 3.475 4.015 -1.278
C9 2.976 -3.402 -2.269
C10 -4.684 -6.604 5.624
S11 0.344 -3.530 1.607
H12 -0.666 -0.336 4.183
H13 0.240 -2.561 2.978
H14 0.058 -0.946 -0.432
H15 -2.403 3.469 11.136
H16 1.207 -0.853 -2.497
H17 -0.136 -2.128 0.356
H18 -1.453 -0.482 0.172
H19 -0.682 -0.421 1.718
H20 0.798 1.039 1.481
H21 -2.555 1.324 0.309
H22 -1.370 -0.383 1.076
H23 2.988 2.520 2.516
H24 0.112 2.433 -6.232
H25 -0.092 1.193 -0.593

**O[C@H]([C@@H](O)C[C@H]1CO1)[C@H]1CO1**

Energy above the relaxed shape: 344 zJ

Positions:
O1 -75.3 -75.5 -197.0
C2 -65.3 39.3 -110.6
C3 -11.3 -1.5 23.1
O4 -57.0 -119.4 67.3
C5 144.6 -30.3 1.7
C6 208.5 -58.6 142.9
C7 345.9 -1.3 180.8
O8 226.8 59.9 240.2
C9 -202.6 100.8 -87.4
C10 -320.9 52.8 -159.4
O11 -306.2 0.5 -20.5
H12 -85.3 -157.5 -141.3
H13 -14.4 111.2 -155.5
H14 -12.0 78.3 95.0
H15 -159.9 -108.9 78.4
H16 161.4 -107.8 -50.6
H17 190.8 66.2 -31.5
H18 175.9 -146.9 191.6
H19 403.1 -63.9 247.6
H20 397.3 44.6 104.7
H21 -212.8 184.8 -33.6
H22 -408.1 113.3 -169.9
H23 -313.8 -22.2 -232.8

Forces:
O1 0.308 -0.420 1.226
C2 -7.147 -5.731 2.490
C3 7.712 1.210 -2.233
O4 -7.578 -2.727 2.011
C5 -1.786 11.355 10.636
C6 2.556 4.390 -0.357
C7 -5.976 -4.007 2.001
O8 0.927 -2.571 -3.296
C9 -2.679 -7.538 -1.823
C10 0.016 -0.018 3.263
O11 2.094 2.105 -3.018
H12 0.265 2.459 -0.805
H13 4.618 4.614 -3.276
H14 -0.811 0.857 0.667
H15 4.199 -0.708 -0.486
H16 1.732 -8.536 -6.912
H17 -0.330 -1.669 -0.362
H18 -0.412 -0.877 0.850
H19 0.245 0.398 0.369
H20 1.613 2.591 -2.236
H21 0.124 5.047 2.409
H22 -0.505 0.980 0.081
H23 0.816 -1.209 -1.201

**CC(=O)O[C@H]1N[C@@H]1c1ccc(F)cc1**

Energy above the relaxed shape: 510 zJ

Positions:
C1 292.0 325.8 -65.3
C2 182.1 226.0 -66.7
O3 72.2 266.0 -48.3
O4 220.5 100.4 -100.6
C5 108.3 10.6 -106.2
N6 150.0 -118.0 -94.7
C7 69.2 -52.5 15.6
C8 -61.2 -101.0 46.4
C9 -135.2 -47.0 157.9
C10 -274.8 -94.8 170.9
C11 -324.1 -188.1 96.4
F12 -456.9 -232.9 118.9
C13 -264.6 -250.4 3.1
C14 -118.1 -211.5 -33.1
H15 263.6 425.5 -45.7
H16 345.5 315.1 -174.7
H17 363.3 301.9 1.7
H18 29.6 34.8 -184.8
H19 252.0 -125.6 -57.5
H20 128.7 -13.7 109.0
H21 -98.6 26.2 219.6
H22 -324.2 -34.4 250.3
H23 -299.1 -328.2 -73.1
H24 -65.2 -243.1 -112.7

Forces:
C1 1.419 -1.656 -7.852
C2 2.285 2.359 -0.741
O3 -3.704 -1.347 0.529
O4 -2.117 0.999 0.409
C5 -0.649 5.187 -4.102
N6 3.727 -5.010 2.898
C7 4.252 1.089 4.614
C8 -4.869 -3.836 0.310
C9 -4.831 -6.399 -6.076
C10 7.664 10.153 7.255
C11 -10.484 -2.958 2.588
F12 2.052 1.468 0.083
C13 12.564 -5.516 -13.111
C14 -7.506 5.667 9.182
H15 -1.363 1.336 -0.198
H16 -1.903 0.888 4.233
H17 4.110 -1.667 3.511
H18 2.099 -0.224 1.508
H19 -3.750 0.577 -1.850
H20 -1.554 -1.343 -3.067
H21 1.240 2.621 2.106
H22 -0.487 -1.909 -1.222
H23 -0.380 1.903 2.937
H24 2.188 -2.385 -3.945